Geometry and vibrations, calculated (isolated molecules, Å, at the energy minimum):

**CCCN(CF)[C@@]1(NC)C[C@H](NC)[C@@H](C(=O)OC)C[C@@]1(O)F, C14H27F2N3O3**

Vibrational wavenumbers, cm⁻¹: 27, 34, 44, 61, 68, 81, 92, 103, 112, 136, 147, 157, 174, 187, 191, 204, 217, 227, 238, 253, 265, 276, 285, 302, 323, 355, 361, 371, 381, 391, 434, 448, 467, 494, 540, 558, 575, 588, 630, 653, 686, 706, 735, 777, 784, 809, 812, 835, 868, 884, 896, 910, 926, 950, 968, 990, 1016, 1036, 1049, 1062, 1081, 1084, 1097, 1102, 1111, 1137, 1144, 1161, 1164, 1176, 1185, 1185, 1199, 1209, 1213, 1217, 1226, 1240, 1268, 1280, 1298, 1306, 1317, 1342, 1351, 1361, 1369, 1380, 1398, 1401, 1409, 1418, 1422, 1434, 1460, 1463, 1476, 1481, 1487, 1489, 1496, 1497, 1500, 1502, 1507, 1508, 1509, 1515, 1516, 1520, 1532, 1540, 1551, 1779, 2982, 3030, 3036, 3041, 3049, 3065, 3066, 3068, 3076, 3084, 3093, 3094, 3113, 3115, 3118, 3122, 3124, 3126, 3126, 3128, 3131, 3148, 3181, 3189, 3543, 3545, 3599
Zero-point energy: 11.602 eV
Entropy at 298.15 K (vibrations below 60 cm^-1 counted as 60): 676.1 J/(mol K)
Rotational constants (GHz): 0.376, 0.209, 0.190

49
C14H27F2N3O3
C 0.1148 1.8429 -0.1711
H 2.8268 2.0453 1.8553
H -1.2129 -1.9612 2.5281
H 1.1943 0.2239 -0.9921
C 1.2728 0.8412 -0.0965
C -2.2969 -2.4445 -1.2354
C -1.3191 0.2280 1.0573
O 0.8112 2.3759 -2.4218
H 1.7370 -1.6495 -0.5605
C -1.5953 -2.5311 -2.5833
H 0.1156 2.5093 0.6914
H -1.0023 -3.7354 -0.0975
F 1.4831 -3.3689 0.4329
O -1.3279 1.0317 2.1671
C -0.1870 -0.8372 1.1827
H 1.5381 -1.4352 3.3734
H 3.9108 2.8027 0.7029
H 0.7358 -2.8891 -1.3543
H 1.1024 -2.9393 2.5493
H -2.7551 -1.4640 -1.1187
H -0.9424 4.0898 -3.3121
N -0.2449 -1.7949 0.0629
C -1.2173 1.0873 -0.1785
H -3.1093 -3.1748 -1.2004
C 0.2088 2.6810 -1.4204
H 2.7679 1.7801 -1.0632
H -1.9892 -2.6703 0.8668
N 2.6123 1.4155 -0.1335
C 2.8906 2.4544 0.8483
H 2.2251 3.3247 0.7953
H 1.9839 -0.7107 1.2037
C -0.5072 4.6350 -2.4787
H -0.8083 -1.7813 -2.6669
H -1.1465 -3.5139 -2.7370
O -0.4941 3.8162 -1.3032
H -2.0593 1.7782 -0.1744
H -1.1127 5.4971 -2.2250
N -0.3805 -1.3875 2.5278
H 0.5036 4.9366 -2.7398
C 0.7200 -2.1176 3.1535
H 1.1427 0.5763 2.0366
H -1.2839 0.4479 -1.0589
C 1.1253 -0.0449 1.1419
H 0.3588 -2.5104 4.1014
C -1.3907 -2.7158 -0.0390
F -2.5483 -0.4449 1.0076
H -2.2996 -2.3589 -3.3958
C 0.9406 -2.3698 -0.4235
H -1.0919 0.4302 2.8953

**COC(=O)C[C@@H](/C=N/O)Oc1ncncc1C, C10H13N3O4**

Vibrational wavenumbers, cm⁻¹: 27, 30, 34, 51, 89, 105, 128, 149, 154, 159, 177, 200, 226, 244, 274, 304, 340, 372, 408, 412, 426, 492, 546, 573, 596, 611, 642, 658, 757, 789, 802, 861, 920, 935, 944, 953, 978, 1000, 1021, 1023, 1047, 1072, 1079, 1145, 1156, 1186, 1207, 1219, 1230, 1259, 1267, 1277, 1330, 1333, 1346, 1376, 1424, 1426, 1437, 1441, 1459, 1475, 1482, 1486, 1497, 1509, 1510, 1623, 1638, 1702, 1797, 3044, 3066, 3083, 3097, 3112, 3133, 3137, 3148, 3152, 3167, 3182, 3193, 3842
Zero-point energy: 6.398 eV
Entropy at 298.15 K (vibrations below 60 cm^-1 counted as 60): 558.3 J/(mol K)
Rotational constants (GHz): 0.488, 0.345, 0.233

30
C10H13N3O4
O 1.0470 0.6711 -2.0931
C 3.5486 0.1210 -2.6192
O -0.2052 -0.1959 0.5381
C -0.9683 0.8338 0.9387
H 3.6344 0.9943 -1.9781
C -1.2302 2.7270 2.2875
C -0.4100 1.6879 1.9038
C -1.6344 -1.9995 -0.1223
H 3.1522 0.4262 -3.5839
H -0.8854 3.4418 3.0253
O -2.4306 -4.0275 0.1600
C 0.9686 1.4747 2.4403
C -0.6618 -0.9643 -0.5937
H 1.6981 1.4667 1.6313
N -2.4650 2.9311 1.7938
C 1.4337 -0.4345 -1.8128
C -2.8641 2.0527 0.8925
O 2.6905 -0.8544 -2.0152
H -2.5272 -1.6723 0.4014
H -1.1626 -0.2833 -1.2804
C 0.5844 -1.5322 -1.2279
H -2.1419 -4.9136 -0.0684
N -1.4013 -3.2294 -0.3465
N -2.1760 0.9966 0.4345
H 1.0446 0.5163 2.9527
H -3.8523 2.1898 0.4748
H 4.5090 -0.3672 -2.7344
H 1.2297 2.2657 3.1399
H 1.1634 -2.1056 -0.5076
H 0.3121 -2.2171 -2.0311

**N#C[C@@H]1CCN(CO)C(=O)C1, C7H10N2O2**

Vibrational wavenumbers, cm⁻¹: 57, 80, 126, 138, 150, 203, 302, 341, 351, 443, 459, 470, 525, 548, 585, 661, 683, 759, 836, 917, 951, 976, 1012, 1044, 1085, 1090, 1130, 1142, 1187, 1206, 1263, 1289, 1305, 1312, 1333, 1369, 1384, 1407, 1412, 1439, 1472, 1488, 1498, 1510, 1535, 1719, 2295, 3016, 3043, 3058, 3064, 3080, 3091, 3117, 3136, 3143, 3791
Zero-point energy: 4.713 eV
Entropy at 298.15 K (vibrations below 60 cm^-1 counted as 60): 419.0 J/(mol K)
Rotational constants (GHz): 2.602, 0.657, 0.562

21
C7H10N2O2
H 0.6687 -0.8638 1.6124
H -2.9130 -0.6916 1.3297
C -1.1670 0.3280 -0.4361
C 2.1044 2.2861 -0.6124
H -1.1653 -2.7558 0.6627
H 0.9586 1.6034 0.9740
C 0.6789 -1.0307 0.5307
H 0.9798 -2.0638 0.3619
N -0.6702 -0.8658 -0.0010
N 2.8746 3.0222 -1.0615
C 1.1350 1.3325 -0.0702
H 0.0148 1.2783 -1.9089
O -2.3713 0.5131 -0.5407
H -2.3709 -1.9707 -0.3891
H -0.6794 2.3614 -0.7122
H 1.8188 -0.3760 -1.1738
O -2.3420 -1.4197 1.5969
C -1.6732 -1.8234 0.4326
H 2.6307 -0.1715 0.3773
C 1.6704 -0.0959 -0.1298
C -0.1827 1.4037 -0.8425

**N#CC[C@@H]1C=CCOO1, C6H7NO2**

Vibrational wavenumbers, cm⁻¹: 65, 116, 154, 247, 305, 369, 419, 473, 494, 542, 610, 708, 806, 837, 869, 935, 960, 977, 1002, 1046, 1071, 1086, 1100, 1185, 1209, 1269, 1296, 1343, 1364, 1388, 1424, 1476, 1480, 1706, 2298, 3033, 3060, 3080, 3096, 3136, 3186, 3205
Zero-point energy: 3.374 eV
Entropy at 298.15 K (vibrations below 60 cm^-1 counted as 60): 370.7 J/(mol K)
Rotational constants (GHz): 3.743, 1.101, 0.953

16
C6H7NO2
N 3.6610 -0.1140 -0.1641
H 0.6746 1.8216 -0.2639
C 0.1875 0.2143 1.0479
H -2.8779 0.1960 0.5964
H -2.4704 -1.5257 0.4533
H -1.1079 -0.7202 2.4241
H 0.8810 -1.0126 -1.3690
H 1.3333 0.4745 -2.2105
C -0.9577 -0.3513 1.4190
H 1.0312 0.2987 1.7183
C -2.0645 -0.5139 0.4256
C 0.3270 0.7879 -0.3311
C 1.2768 -0.0076 -1.2360
O -0.9382 0.9222 -0.9556
C 2.6157 -0.0833 -0.6573
O -1.5714 -0.3865 -0.8971

**COC(=O)c1noc(OC)n1, C5H6N2O4**

Vibrational wavenumbers, cm⁻¹: 28, 100, 119, 121, 150, 157, 214, 223, 329, 361, 381, 471, 550, 642, 747, 765, 815, 826, 937, 988, 1009, 1053, 1092, 1186, 1190, 1212, 1230, 1261, 1373, 1449, 1472, 1494, 1498, 1498, 1507, 1509, 1551, 1663, 1809, 3069, 3072, 3152, 3160, 3189, 3196
Zero-point energy: 3.336 eV
Entropy at 298.15 K (vibrations below 60 cm^-1 counted as 60): 423.9 J/(mol K)
Rotational constants (GHz): 3.311, 0.592, 0.506

17
C5H6N2O4
C 2.5767 -2.3580 1.5844
H 2.1504 -2.3653 2.5836
C 0.4531 0.1246 -0.0442
O 2.1493 -1.1889 0.8728
C -2.9641 1.8568 -1.3052
C -0.7075 1.5413 -0.9676
O -1.6149 2.3209 -1.4934
O 0.0262 -1.9018 1.1073
H -3.0854 0.8805 -1.7655
N 1.3411 0.9716 -0.4888
C 0.8311 -1.1043 0.7099
H -3.1860 1.7911 -0.2440
H 3.6566 -2.2895 1.6252
H -3.5881 2.5970 -1.7893
N -0.8558 0.4310 -0.3158
H 2.2645 -3.2536 1.0543
O 0.5527 1.9463 -1.1238

**O=[N+]([O-])c1ccno1, C3H2N2O3**

Vibrational wavenumbers, cm⁻¹: 70, 203, 226, 436, 527, 598, 636, 761, 827, 835, 919, 926, 933, 1005, 1036, 1196, 1267, 1377, 1395, 1489, 1605, 1642, 3262, 3307
Zero-point energy: 1.641 eV
Entropy at 298.15 K (vibrations below 60 cm^-1 counted as 60): 332.6 J/(mol K)
Rotational constants (GHz): 5.624, 1.743, 1.331

10
C3H2N2O3
O -1.1757 -0.7622 0.1898
H -0.5676 0.4589 -2.6783
N 0.5097 -0.2209 1.7601
C -0.0249 -0.1400 0.4230
O 1.5630 0.3729 1.9416
C -0.5248 0.1756 -1.6407
N -1.4950 -0.5544 -1.1473
C 0.4643 0.4812 -0.6723
H 1.3691 1.0507 -0.7585
O -0.1182 -0.8617 2.5826